Conformers, computed (gas phase, atoms numbered as in the SMILES, hydrogens last, from a machine-learned potential, ±0.1 kcal/mol):

N#Cc1ccc([C@H](CC=O)CC(F)F)cc1:

conformer,shape,ΔE (kcal/mol)
1,C5-C6-C7-C8 60°; C6-C7-C8-C9 165°; C7-C8-C9-O10 -5°; C6-C7-C11-C12 -58°; C7-C11-C12-F13 -178°,0.00
2,C5-C6-C7-C8 -121°; C6-C7-C8-C9 151°; C7-C8-C9-O10 -10°; C6-C7-C11-C12 -179°; C7-C11-C12-F13 -73°,0.25
3,C5-C6-C7-C8 -118°; C6-C7-C8-C9 163°; C7-C8-C9-O10 -4°; C6-C7-C11-C12 -77°; C7-C11-C12-F13 -179°,0.78
4,C5-C6-C7-C8 -125°; C6-C7-C8-C9 59°; C7-C8-C9-O10 -130°; C6-C7-C11-C12 -59°; C7-C11-C12-F13 -60°,0.79
5,C5-C6-C7-C8 -112°; C6-C7-C8-C9 68°; C7-C8-C9-O10 9°; C6-C7-C11-C12 -165°; C7-C11-C12-F13 49°,0.81

C=C[C@H](C=O)N/C=C/S(C)(=O)=O:

conformer,shape,ΔE (kcal/mol)
1,C1-C2-C3-C4 -104°; C2-C3-C4-O5 -122°; C2-C3-N6-C7 -78°; C3-N6-C7-C8 9°; C7-C8-S9-C10 -109°,0.00
2,C1-C2-C3-C4 116°; C2-C3-C4-O5 -127°; C2-C3-N6-C7 -81°; C3-N6-C7-C8 13°; C7-C8-S9-C10 -110°,0.13
3,C1-C2-C3-C4 118°; C2-C3-C4-O5 -127°; C2-C3-N6-C7 -79°; C3-N6-C7-C8 11°; C7-C8-S9-C10 110°,0.29
4,C1-C2-C3-C4 -113°; C2-C3-C4-O5 -125°; C2-C3-N6-C7 -67°; C3-N6-C7-C8 -168°; C7-C8-S9-C10 109°,2.02

C=C[C@H](C=O)N/C=C\S(C)(=O)=O:

conformer,shape,ΔE (kcal/mol)
1,C1-C2-C3-C4 -109°; C2-C3-C4-O5 -124°; C2-C3-N6-C7 -62°; C3-N6-C7-C8 -170°; C7-C8-S9-C10 -98°; hydrogen bond N6-H···O12 2.02 Å,0.00
2,C1-C2-C3-C4 -111°; C2-C3-C4-O5 -119°; C2-C3-N6-C7 -61°; C3-N6-C7-C8 174°; C7-C8-S9-C10 101°; hydrogen bond N6-H···O11 2.02 Å,0.15
3,C1-C2-C3-C4 120°; C2-C3-C4-O5 81°; C2-C3-N6-C7 -92°; C3-N6-C7-C8 161°; C7-C8-S9-C10 99°; hydrogen bond N6-H···O12 1.95 Å,0.16
4,C1-C2-C3-C4 105°; C2-C3-C4-O5 101°; C2-C3-N6-C7 -179°; C3-N6-C7-C8 168°; C7-C8-S9-C10 104°; hydrogen bond N6-H···O12 1.95 Å,1.00

O=C(COC(F)(F)F)C[C@H](O)c1ccncc1:

conformer,shape,ΔE (kcal/mol)
1,O1-C2-C3-O4 -169°; C2-C3-O4-C5 -170°; C3-O4-C5-F6 62°; O1-C2-C9-C10 3°; C2-C9-C10-O11 -61°; hydrogen bond O11-H···O1 2.12 Å,0.00
2,O1-C2-C3-O4 -161°; C2-C3-O4-C5 84°; C3-O4-C5-F6 66°; O1-C2-C9-C10 -61°; C2-C9-C10-O11 67°; hydrogen bond O11-H···O1 2.03 Å,0.82
3,O1-C2-C3-O4 -1°; C2-C3-O4-C5 -96°; C3-O4-C5-F6 -69°; O1-C2-C9-C10 3°; C2-C9-C10-O11 -62°; hydrogen bond O11-H···O1 2.13 Å,1.43
4,O1-C2-C3-O4 0°; C2-C3-O4-C5 174°; C3-O4-C5-F6 59°; O1-C2-C9-C10 7°; C2-C9-C10-O11 -63°; hydrogen bond O11-H···O1 2.12 Å,1.56

CO/C=C\OCc1ccc(Cl)cc1:

conformer,shape,ΔE (kcal/mol)
1,C1-O2-C3-C4 137°; C3-C4-O5-C6 -8°; C4-O5-C6-C7 -67°; O5-C6-C7-C8 -24°,0.00
2,C1-O2-C3-C4 141°; C3-C4-O5-C6 -13°; C4-O5-C6-C7 -65°; O5-C6-C7-C8 -31°,0.07
3,C1-O2-C3-C4 166°; C3-C4-O5-C6 -138°; C4-O5-C6-C7 70°; O5-C6-C7-C8 -155°,0.96
4,C1-O2-C3-C4 160°; C3-C4-O5-C6 -139°; C4-O5-C6-C7 70°; O5-C6-C7-C8 26°,0.98
5,C1-O2-C3-C4 172°; C3-C4-O5-C6 142°; C4-O5-C6-C7 -72°; O5-C6-C7-C8 161°,0.99

COC(=O)[C@H](O)S(C)(=O)=O:

conformer,shape,ΔE (kcal/mol)
1,C1-O2-C3-O4 4°; O2-C3-C5-O6 -172°; C3-C5-O6-H15 -15°; C3-C5-S7-C8 162°; hydrogen bond O6-H···O4 2.04 Å,0.00
2,C1-O2-C3-O4 5°; O2-C3-C5-O6 -152°; C3-C5-O6-H15 -20°; C3-C5-S7-C8 76°; hydrogen bond O6-H···O4 2.13 Å,1.09
3,C1-O2-C3-O4 3°; O2-C3-C5-O6 -136°; C3-C5-O6-H15 -176°; C3-C5-S7-C8 59°,1.80
4,C1-O2-C3-O4 -1°; O2-C3-C5-O6 42°; C3-C5-O6-H15 -64°; C3-C5-S7-C8 -162°,2.36